# Enthalpies of homolysis (calculated, gas phase, 298.15 K, some bonds left out, from a machine-learned potential, ±0.02 eV)

## CS(=O)CCc1ccccc1

bond: radicals formed, enthalpy of homolysis (eV)
- C-S: methyl radical ([CH3]) + O=[S]CCc1ccccc1, 2.362
- C-S: C[S]=O + [CH2]Cc1ccccc1, 2.400
- C-C: [CH2]S(C)=O + benzyl radical ([CH2]c1ccccc1), 3.395
- C-C: [CH2]CS(C)=O + phenyl radical ([c]1ccccc1), 4.417
- C-H: [CH2]S(=O)CCc1ccccc1 + hydrogen atom ([H]), 4.388
- C-H: CS(=O)[CH]Cc1ccccc1 + hydrogen atom ([H]), 4.254
- C-H: CS(=O)C[CH]c1ccccc1 + hydrogen atom ([H]), 3.791
- C-H: CS(=O)CCc1[c]cccc1 + hydrogen atom ([H]), 4.898
- C-H: CS(=O)CCc1c[c]ccc1 + hydrogen atom ([H]), 4.885
- C-H: CS(=O)CCc1cc[c]cc1 + hydrogen atom ([H]), 4.894

## CCC1CCCC(CC)N1

- C-C: methyl radical ([CH3]) + [CH2]C1CCCC(CC)N1, 3.907
- C-C: ethyl radical ([CH2]C) + CCC1CCC[CH]N1, 3.580
- C-H: [CH2]CC1CCCC(CC)N1 + hydrogen atom ([H]), 4.362
- C-H: C[CH]C1CCCC(CC)N1 + hydrogen atom ([H]), 4.295
- C-H: CC[C]1CCCC(CC)N1 + hydrogen atom ([H]), 3.960
- C-H: CCC1[CH]CCC(CC)N1 + hydrogen atom ([H]), 4.370
- C-H: CCC1C[CH]CC(CC)N1 + hydrogen atom ([H]), 4.292
- N-H: CCC1CCCC(CC)[N]1 + hydrogen atom ([H]), 4.087

## CCN1CCOC(F)C1

- C-C: methyl radical ([CH3]) + [CH2]N1CCOC(F)C1, 3.560
- C-N: ethyl radical ([CH2]C) + FC1C[N]CCO1, 3.495
- C-F: CCN1C[CH]OCC1 + fluorine atom ([F]), 5.099
- C-H: [CH2]CN1CCOC(F)C1 + hydrogen atom ([H]), 4.451
- C-H: C[CH]N1CCOC(F)C1 + hydrogen atom ([H]), 4.013
- C-H: CCN1C[CH]OC(F)C1 + hydrogen atom ([H]), 4.292
- C-H: CCN1CCO[C](F)C1 + hydrogen atom ([H]), 4.292

## COCc1cccnc1C1CC1

- C-O: methyl radical ([CH3]) + [O]Cc1cccnc1C1CC1, 3.632
- C-O: methoxy radical (C[O]) + [CH2]c1cccnc1C1CC1, 3.185
- C-C: [CH2]OC + [c]1cccnc1C1CC1, 4.274
- C-C: COCc1[c]nccc1 + [CH]1CC1, 4.746
- C-H: [CH2]OCc1cccnc1C1CC1 + hydrogen atom ([H]), 4.186
- C-H: CO[CH]c1cccnc1C1CC1 + hydrogen atom ([H]), 3.637
- C-H: COCc1[c]ccnc1C1CC1 + hydrogen atom ([H]), 4.847
- C-H: COCc1c[c]cnc1C1CC1 + hydrogen atom ([H]), 4.927
- C-H: COCc1cc[c]nc1C1CC1 + hydrogen atom ([H]), 4.637
- C-H: COCc1cccnc1[C]1CC1 + hydrogen atom ([H]), 4.349
- C-H: COCc1cccnc1C1[CH]C1 + hydrogen atom ([H]), 4.721

## CC(=O)NC1CCCC(C(N)=O)O1

- C-C: methyl radical ([CH3]) + NC(=O)C1CCCC(N[C]=O)O1, 3.917
- C-N: acetyl radical (C[C]=O) + [NH]C1CCCC(C(N)=O)O1, 4.255
- C-N: CC([NH])=O + NC(=O)C1CCC[CH]O1, 4.300
- C-C: CC(=O)NC1CCC[CH]O1 + N[C]=O, 3.879
- C-N: CC(=O)NC1CCCC([C]=O)O1 + amino radical ([NH2]), 4.545
- C-H: [CH2]C(=O)NC1CCCC(C(N)=O)O1 + hydrogen atom ([H]), 4.271
- N-H: CC(=O)[N]C1CCCC(C(N)=O)O1 + hydrogen atom ([H]), 4.752
- C-H: CC(=O)N[C]1CCCC(C(N)=O)O1 + hydrogen atom ([H]), 4.093
- C-H: CC(=O)NC1[CH]CCC(C(N)=O)O1 + hydrogen atom ([H]), 4.416
- C-H: CC(=O)NC1C[CH]CC(C(N)=O)O1 + hydrogen atom ([H]), 4.321
- C-H: CC(=O)NC1CCC[C](C(N)=O)O1 + hydrogen atom ([H]), 3.945
- N-H: CC(=O)NC1CCCC(C([NH])=O)O1 + hydrogen atom ([H]), 5.007